Calculated forces (±0.009 eV/Å), one bond to hydrogen stretched or pressed. Atoms in the order of the SMILES, hydrogens last

molecule              bond    relaxed length (Å)  length (Å)  force on H, away from its neighbour (eV/Å)  energy above the relaxed shape (eV)
CN(C)CC(=N)OCF        C8–H19  1.08                0.95        6.47                                        0.37
CC(=C=O)C[Si](C)(C)C  C8–H18  1.09                1.41        -4.44                                       0.98